Conformers, computed (isolated molecules, atoms numbered as in the SMILES, hydrogens last, machine-learned potential, ±0.004 eV):

**CCOC[C@]1([Si](C)(C)CC(N)=O)C[C@](O)(C(C)=O)CN1**

conformer,shape,energy above the lowest (eV)
1,C1-C2-O3-C4 74°; C2-O3-C4-C5 172°; O3-C4-C5-Si6 172°; C4-C5-Si6-C7 170°; C5-Si6-C9-C10 81°; hydrogen bond N11-H···N20 2.15 Å; hydrogen bond O15-H···O18 1.97 Å,0.000
2,C1-C2-O3-C4 -76°; C2-O3-C4-C5 -178°; O3-C4-C5-Si6 -55°; C4-C5-Si6-C7 -175°; C5-Si6-C9-C10 55°; hydrogen bond N11-H···O3 2.07 Å; hydrogen bond O15-H···O18 1.96 Å,0.010
3,C1-C2-O3-C4 -74°; C2-O3-C4-C5 -177°; O3-C4-C5-Si6 -174°; C4-C5-Si6-C7 -36°; C5-Si6-C9-C10 -102°; hydrogen bond N11-H···O15 2.06 Å; hydrogen bond O15-H···O18 1.91 Å; hydrogen bond N20-H···O3 2.19 Å,0.021
4,C1-C2-O3-C4 -180°; C2-O3-C4-C5 -179°; O3-C4-C5-Si6 -174°; C4-C5-Si6-C7 -39°; C5-Si6-C9-C10 -50°; hydrogen bond O15-H···N20 2.28 Å; hydrogen bond N20-H···O12 2.25 Å,0.084
5,C1-C2-O3-C4 -170°; C2-O3-C4-C5 -176°; O3-C4-C5-Si6 76°; C4-C5-Si6-C7 74°; C5-Si6-C9-C10 71°; hydrogen bond O15-H···O18 1.96 Å,0.086

**CCOC[C@]1([Si](C)(C)CC(N)=O)C[C@@](O)(C(C)=O)CN1**

conformer,shape,energy above the lowest (eV)
1,C1-C2-O3-C4 -179°; C2-O3-C4-C5 -178°; O3-C4-C5-Si6 -176°; C4-C5-Si6-C7 44°; C5-Si6-C9-C10 49°; hydrogen bond O15-H···O3 1.85 Å,0.000
2,C1-C2-O3-C4 74°; C2-O3-C4-C5 175°; O3-C4-C5-Si6 -177°; C4-C5-Si6-C7 -178°; C5-Si6-C9-C10 96°; hydrogen bond N11-H···N20 2.08 Å; hydrogen bond O15-H···O3 1.88 Å; hydrogen bond N20-H···O3 2.27 Å,0.009
3,C1-C2-O3-C4 -72°; C2-O3-C4-C5 -178°; O3-C4-C5-Si6 -178°; C4-C5-Si6-C7 174°; C5-Si6-C9-C10 -90°; hydrogen bond O15-H···O3 1.85 Å,0.031
4,C1-C2-O3-C4 179°; C2-O3-C4-C5 -179°; O3-C4-C5-Si6 -179°; C4-C5-Si6-C7 173°; C5-Si6-C9-C10 165°; hydrogen bond O15-H···O3 1.87 Å,0.039
5,C1-C2-O3-C4 -179°; C2-O3-C4-C5 -179°; O3-C4-C5-Si6 -178°; C4-C5-Si6-C7 -67°; C5-Si6-C9-C10 63°; hydrogen bond O15-H···O3 1.83 Å,0.070

**CCOC[C@]12CCCC[C@H]1C2**

conformer,shape,energy above the lowest (eV)
1,C1-C2-O3-C4 175°; C2-O3-C4-C5 67°; O3-C4-C5-C6 55°,0.000
2,C1-C2-O3-C4 -178°; C2-O3-C4-C5 -177°; O3-C4-C5-C6 65°,0.005
3,C1-C2-O3-C4 178°; C2-O3-C4-C5 177°; O3-C4-C5-C6 -63°,0.022
4,C1-C2-O3-C4 -175°; C2-O3-C4-C5 -66°; O3-C4-C5-C6 -52°,0.026
5,C1-C2-O3-C4 78°; C2-O3-C4-C5 -178°; O3-C4-C5-C6 65°,0.059

**CCOC[C@]12CCCC[C@@H]1C2**

conformer,shape,energy above the lowest (eV)
1,C1-C2-O3-C4 -178°; C2-O3-C4-C5 179°; O3-C4-C5-C6 -80°; C4 on C5 axial; C11 on C5 equatorial; C11 on C10 equatorial,0.000
2,C1-C2-O3-C4 175°; C2-O3-C4-C5 62°; O3-C4-C5-C6 -106°; C4 on C5 axial; C11 on C5 equatorial; C11 on C10 equatorial,0.034
3,C1-C2-O3-C4 -177°; C2-O3-C4-C5 -174°; O3-C4-C5-C6 173°; C4 on C5 axial; C11 on C5 equatorial; C11 on C10 equatorial,0.039
4,C1-C2-O3-C4 -75°; C2-O3-C4-C5 179°; O3-C4-C5-C6 -80°; C4 on C5 axial; C11 on C5 equatorial; C11 on C10 equatorial,0.056
5,C1-C2-O3-C4 -180°; C2-O3-C4-C5 -176°; O3-C4-C5-C6 37°; C4 on C5 axial; C11 on C5 equatorial; C11 on C10 equatorial,0.071

**CCOC[C@]12CSC[C@H]1N(CN)C[C@H](O)[C@H]2C**

conformer,shape,energy above the lowest (eV)
1,C1-C2-O3-C4 178°; C2-O3-C4-C5 176°; O3-C4-C5-C6 169°; C9-N10-C11-N12 -58°; N10-C11-N12-H32 85°; C4 on C5 equatorial; C6 on C5 axial; C8 on C9 equatorial; C11 on N10 equatorial; O15 on C14 equatorial; C17 on C16 equatorial,0.000
2,C1-C2-O3-C4 179°; C2-O3-C4-C5 178°; O3-C4-C5-C6 172°; C9-N10-C11-N12 163°; N10-C11-N12-H32 69°; C4 on C5 equatorial; C6 on C5 axial; C8 on C9 equatorial; C11 on N10 equatorial; O15 on C14 equatorial; C17 on C16 equatorial,0.017
3,C1-C2-O3-C4 -179°; C2-O3-C4-C5 -179°; O3-C4-C5-C6 173°; C9-N10-C11-N12 103°; N10-C11-N12-H32 -48°; C4 on C5 equatorial; C6 on C5 axial; C8 on C9 equatorial; C11 on N10 equatorial; O15 on C14 equatorial; C17 on C16 equatorial,0.025
4,C1-C2-O3-C4 -179°; C2-O3-C4-C5 179°; O3-C4-C5-C6 175°; C9-N10-C11-N12 165°; N10-C11-N12-H32 172°; C4 on C5 equatorial; C6 on C5 axial; C8 on C9 equatorial; C11 on N10 equatorial; O15 on C14 equatorial; C17 on C16 equatorial,0.060
5,C1-C2-O3-C4 -76°; C2-O3-C4-C5 177°; O3-C4-C5-C6 174°; C9-N10-C11-N12 166°; N10-C11-N12-H32 171°; C4 on C5 equatorial; C6 on C5 axial; C8 on C9 equatorial; C11 on N10 equatorial; O15 on C14 equatorial; C17 on C16 equatorial,0.084

**CCOC[C@]12CSC[C@H]1N(CN)C[C@H](O)[C@@H]2C**

conformer,shape,energy above the lowest (eV)
1,C1-C2-O3-C4 179°; C2-O3-C4-C5 176°; O3-C4-C5-C6 -73°; C9-N10-C11-N12 -58°; N10-C11-N12-H32 -151°; C4 on C5 equatorial; C6 on C5 axial; C8 on C9 equatorial; C11 on N10 equatorial; O15 on C14 equatorial; C17 on C16 axial,0.000
2,C1-C2-O3-C4 -180°; C2-O3-C4-C5 -179°; O3-C4-C5-C6 -69°; C9-N10-C11-N12 163°; N10-C11-N12-H32 -70°; C4 on C5 equatorial; C6 on C5 axial; C8 on C9 equatorial; C11 on N10 equatorial; O15 on C14 equatorial; C17 on C16 axial,0.001
3,C1-C2-O3-C4 -179°; C2-O3-C4-C5 178°; O3-C4-C5-C6 156°; C9-N10-C11-N12 165°; N10-C11-N12-H32 -69°; C4 on C5 equatorial; C6 on C5 axial; C8 on C9 equatorial; C11 on N10 equatorial; O15 on C14 equatorial; C17 on C16 axial,0.029
4,C1-C2-O3-C4 179°; C2-O3-C4-C5 178°; O3-C4-C5-C6 156°; C9-N10-C11-N12 -55°; N10-C11-N12-H32 -77°; C4 on C5 equatorial; C6 on C5 axial; C8 on C9 equatorial; C11 on N10 equatorial; O15 on C14 equatorial; C17 on C16 axial,0.031
5,C1-C2-O3-C4 179°; C2-O3-C4-C5 178°; O3-C4-C5-C6 -71°; C9-N10-C11-N12 90°; N10-C11-N12-H32 167°; C4 on C5 equatorial; C6 on C5 axial; C8 on C9 equatorial; C11 on N10 equatorial; O15 on C14 equatorial; C17 on C16 axial,0.035